A relaxed molecule, computed positions (Å). Atoms in the order of the SMILES, hydrogens last

# C#CC[C@H](C=C)S/C=C\CO

{"atoms": ["C", "C", "C", "C", "C", "C", "S", "C", "C", "C", "O", "H", "H", "H", "H", "H", "H", "H", "H", "H", "H", "H", "H"],
 "positions": [[-0.482, -0.682, 2.887], [-0.877, -0.216, 1.848], [-1.357, 0.342, 0.587], [-0.571, 1.573, 0.133], [-1.08, 2.176, -1.14], [-1.992, 1.642, -1.952], [1.222, 1.229, -0.021], [1.141, -0.125, -1.142], [1.638, -1.339, -0.875], [2.248, -1.773, 0.422], [1.426, -2.745, 1.055], [-0.132, -1.084, 3.806], [-1.296, -0.429, -0.182], [-2.409, 0.615, 0.69], [-0.594, 2.326, 0.923], [-0.619, 3.119, -1.407], [-2.28, 2.147, -2.861], [-2.48, 0.7, -1.74], [0.669, 0.077, -2.096], [1.553, -2.102, -1.641], [2.412, -0.916, 1.076], [3.206, -2.259, 0.243], [0.652, -2.278, 1.386]]}

Bonds of each atom but hydrogen, with their lengths:
C1: C2 1.205, H12 1.062
C2: C1 1.205, C3 1.460
C3: C2 1.460, C4 1.529, H13 1.091, H14 1.092
C4: C3 1.529, C5 1.498, S7 1.832, H15 1.092
C5: C4 1.498, C6 1.333, H16 1.083
C6: C5 1.333, H17 1.079, H18 1.082
S7: C4 1.832, C8 1.760
C8: S7 1.760, C9 1.339, H19 1.083
C9: C8 1.339, C10 1.498, H20 1.085
C10: C9 1.498, O11 1.422, H21 1.090, H22 1.089
O11: C10 1.422, H23 0.963

C4 [C@H]: H15, C5, S7 anticlockwise seen from C3
C8=C9 Z: S7 and C10 on the same side